Electron affinities of radicals (calculated, isolated molecules, 298.15 K, from a machine-learned potential, ±0.02 eV):

{"radical": "N#C[C]1CCN(C(N)=O)C1", "anion": "N#C[C-]1CCN(C(N)=O)C1", "electron_affinity_ev": 1.773}
{"radical": "N#CC1CCN(C([NH])=O)C1", "anion": "N#CC1CCN(C([NH-])=O)C1", "electron_affinity_ev": 3.037}
{"radical": "N#C[C]1CCN(C2CC2)C1", "anion": "N#C[C-]1CCN(C2CC2)C1", "electron_affinity_ev": 1.270}
{"radical": "N#C[C]1CCN(Cc2ccccc2)C1", "anion": "N#C[C-]1CCN(Cc2ccccc2)C1", "electron_affinity_ev": 1.402}
{"radical": "N#C[C]1CCN(F)C1", "anion": "N#C[C-]1CCN(F)C1", "electron_affinity_ev": 1.603}
{"radical": "N#C[C]1CCN(c2ccccc2)C1", "anion": "N#C[C-]1CCN(c2ccccc2)C1", "electron_affinity_ev": 1.646}
{"radical": "N#C[C]1CCNC1", "anion": "N#C[C-]1CCNC1", "electron_affinity_ev": 1.294}
{"radical": "N#CC1CC[N]C1", "anion": "N#CC1CC[N-]C1", "electron_affinity_ev": 1.310}
{"radical": "N#CN1CC[C](C(N)=O)C1", "anion": "N#CN1CC[C-](C(N)=O)C1", "electron_affinity_ev": 1.975}
{"radical": "N#CN1CCC(C([NH])=O)C1", "anion": "N#CN1CCC(C([NH-])=O)C1", "electron_affinity_ev": 3.460}
{"radical": "N#CN1CCC([NH])C1", "anion": "N#CN1CCC([NH-])C1", "electron_affinity_ev": 1.542}